Deprotonation enthalpies (calculated, gas phase, 298.15 K, machine-learned potential, ±0.5 kcal/mol):

**Nc1nncs1**

| ion formed | atom | deprotonation enthalpy (kcal/mol) |
| --- | --- | --- |
| [NH-]c1nncs1 | N | 348.6 |

**Cc1ccc(C(Cl)CO)cc1**

| ion formed | atom | deprotonation enthalpy (kcal/mol) |
| --- | --- | --- |
| Cc1ccc(C(Cl)C[O-])cc1 | O | 364.6 |